Distorted molecules, calculated positions (Å), displacements from the relaxed shape (Å), forces (eV/Å, ±0.009) and work on the way back, half of force times distance (eV). Atoms in the order of the SMILES, hydrogens last

# O=C(O)C[C@@H]1CC[C@@H](C2CC2)C1=O

O1: at (0.391, -0.142, 2.755); moved by (0.081, 0.071, 0.154); force (-14.084, -12.987, -0.977); work (1.107)
C2: at (1.192, 0.546, 2.708); moved by (0.038, -0.090, -0.020); force (13.077, 14.508, 0.625); work (0.411)
O3: at (1.814, 0.928, 3.897); moved by (0.044, 0.051, -0.004); force (0.012, -1.801, 1.632); work (0.049)
C4: at (1.662, 1.569, 1.567); moved by (-0.007, 0.034, -0.071); force (5.859, -1.115, 7.391); work (0.302)
C5: at (1.085, 1.336, 0.396); moved by (0.208, -0.064, 0.044); force (-9.472, 1.933, -6.823); work (1.197)
C6: at (-0.573, 1.764, 0.411); moved by (0.030, -0.021, 0.031); force (-1.040, -0.437, 0.096); work (0.010)
C7: at (-1.213, 0.928, -0.806); moved by (-0.007, -0.040, -0.035); force (0.090, 1.494, -0.812); work (0.016)
C8: at (-0.450, -0.406, -0.828); moved by (0.058, -0.016, -0.154); force (-1.772, 3.194, 7.792); work (0.677)
C9: at (-0.535, -1.211, -1.921); moved by (-0.007, 0.026, -0.011); force (2.674, -2.258, -3.892); work (0.017)
C10: at (-1.682, -1.964, -2.080); moved by (0.036, 0.155, 0.093); force (-4.485, -5.266, -3.984); work (0.674)
C11: at (-0.279, -2.768, -1.785); moved by (0.116, -0.043, 0.003); force (-4.748, 6.882, -0.239); work (0.424)
C12: at (0.833, 0.013, -0.193); moved by (-0.058, 0.042, -0.003); force (5.883, -3.426, -0.043); work (0.242)
O13: at (1.873, -0.698, -0.172); moved by (-0.001, 0.029, 0.071); force (-2.303, 0.295, -0.401); work (0.009)
H14: at (1.449, 0.244, 4.593); moved by (0.039, 0.002, 0.060); force (1.062, 2.047, -1.916); work (0.035)
H15: at (2.758, 1.303, 1.499); moved by (0.049, 0.051, 0.032); force (-0.678, 0.086, 0.041); work (0.014)
H16: at (1.762, 2.603, 1.959); moved by (0.085, 0.043, -0.049); force (-0.838, -0.666, -0.243); work (0.044)
H17: at (1.416, 1.940, -0.447); moved by (0.036, -0.057, -0.029); force (0.433, 0.121, 0.001); work (-0.004)
H18: at (-1.092, 1.425, 1.402); moved by (-0.040, -0.049, 0.080); force (1.156, 0.380, -1.700); work (0.100)
H19: at (-0.873, 2.841, 0.288); moved by (-0.115, -0.015, 0.025); force (0.843, -0.842, 0.134); work (0.040)
H20: at (-2.363, 0.917, -0.748); moved by (-0.074, 0.031, -0.035); force (1.870, -0.270, -0.216); work (0.070)
H21: at (-0.877, 1.350, -1.816); moved by (0.083, -0.084, -0.086); force (-0.840, 0.322, 1.272); work (0.103)
H22: at (-0.969, -0.933, 0.092); moved by (-0.019, 0.018, -0.066); force (1.060, 0.353, -1.333); work (-0.037)
H23: at (-0.251, -0.804, -2.878); moved by (-0.185, -0.019, -0.099); force (0.710, 0.297, -0.027); work (0.067)
H24: at (-2.170, -2.206, -3.354); moved by (-0.118, 0.029, -0.162); force (1.631, 0.980, 4.103); work (0.414)
H25: at (-2.532, -2.117, -1.362); moved by (-0.026, 0.003, 0.071); force (1.232, 0.505, -0.588); work (0.036)
H26: at (0.099, -3.261, -2.526); moved by (-0.064, -0.014, 0.023); force (2.206, -2.714, -3.931); work (0.097)
H27: at (-0.317, -3.052, -0.844); moved by (-0.024, 0.075, -0.053); force (0.461, -1.615, 4.037); work (0.173)

Sum of the work: 6.286 eV. Energy above the relaxed shape: 6.433 eV

# OB(O)[C@@H]1C[C@@H]1OC(F)(F)F

O1: at (0.925, 2.269, 2.015); moved by (0.023, 0.097, 0.091); force (-0.380, -2.557, -3.958); work (0.308)
B2: at (0.107, 1.520, 0.973); moved by (0.028, -0.023, -0.059); force (-1.760, 3.429, 6.705); work (0.262)
O3: at (-1.190, 1.382, 1.390); moved by (0.022, 0.055, -0.001); force (1.390, -1.967, -6.064); work (0.036)
C4: at (0.518, 1.118, -0.341); moved by (-0.046, 0.032, 0.042); force (-0.147, -2.672, -2.601); work (0.094)
C5: at (-0.420, 0.552, -1.361); moved by (0.033, 0.048, -0.009); force (-6.434, -0.629, 5.353); work (0.145)
C6: at (0.391, -0.371, -0.721); moved by (-0.170, 0.003, 0.003); force (6.317, -1.859, -0.480); work (0.540)
O7: at (0.205, -1.301, 0.395); moved by (0.029, -0.062, 0.065); force (0.667, 5.608, 1.328); work (0.121)
C8: at (-0.310, -2.348, 0.046); moved by (0.046, 0.059, 0.102); force (-4.136, -8.389, -4.312); work (0.563)
F9: at (-1.454, -2.304, -0.736); moved by (0.041, -0.040, -0.001); force (-0.030, 1.689, 0.380); work (0.035)
F10: at (-0.712, -3.269, 0.950); moved by (-0.106, -0.148, -0.076); force (1.304, 1.530, 1.043); work (0.222)
F11: at (0.476, -3.065, -0.823); moved by (0.004, 0.044, 0.018); force (0.995, 0.100, 0.418); work (-0.008)
H12: at (1.779, 2.124, 1.556); moved by (-0.022, -0.145, -0.057); force (-0.042, 0.714, 1.100); work (0.083)
H13: at (-1.362, 1.603, 2.220); moved by (0.021, -0.008, -0.072); force (-0.872, 1.535, 5.448); work (0.211)
H14: at (1.301, 1.567, -0.809); moved by (-0.091, -0.060, 0.014); force (2.402, 1.112, -0.854); work (0.149)
H15: at (-0.441, 0.776, -2.312); moved by (-0.091, 0.061, 0.094); force (0.705, 0.821, -4.767); work (0.231)
H16: at (-1.487, 0.369, -0.996); moved by (-0.026, -0.061, -0.020); force (1.204, 1.030, -0.375); work (0.043)
H17: at (1.231, -0.778, -1.398); moved by (-0.142, -0.008, -0.083); force (-1.181, 0.506, 1.634); work (-0.014)

Sum of the work: 3.021 eV. Energy above the relaxed shape: 2.941 eV

# CC1(CC(=O)O)OCCO1

C1: at (0.014, 1.580, 0.554); moved by (0.069, -0.110, 0.008); force (-0.544, 8.567, 2.212); work (0.481)
C2: at (-0.227, 0.398, -0.105); moved by (-0.008, 0.078, -0.035); force (-1.129, -6.255, 1.035); work (0.258)
C3: at (-1.395, -0.456, 0.644); moved by (-0.021, 0.020, 0.122); force (-1.387, 0.896, -6.686); work (0.384)
C4: at (-1.232, -0.715, 2.013); moved by (0.047, -0.014, -0.007); force (-3.275, -0.031, 6.186); work (0.098)
O5: at (-2.313, -0.596, 2.725); moved by (-0.114, -0.062, -0.045); force (5.542, -0.924, -1.853); work (0.246)
O6: at (0.061, -1.111, 2.469); moved by (0.150, 0.032, 0.004); force (-9.714, 0.778, 9.489); work (0.697)
O7: at (-0.508, 0.435, -1.479); moved by (-0.077, 0.037, -0.013); force (2.043, -0.177, 0.317); work (0.084)
C8: at (0.820, 0.129, -2.124); moved by (0.002, -0.021, -0.029); force (-0.725, 3.551, 2.167); work (0.069)
C9: at (1.354, -0.832, -1.197); moved by (-0.076, 0.047, -0.024); force (5.794, -2.926, 1.744); work (0.310)
O10: at (1.049, -0.481, 0.156); moved by (0.036, -0.077, 0.050); force (-1.807, 1.526, -2.616); work (0.157)
H11: at (-0.914, 2.317, 0.268); moved by (0.064, 0.061, -0.169); force (1.778, -1.730, 1.095); work (0.088)
H12: at (0.825, 2.229, 0.147); moved by (0.072, 0.009, 0.102); force (-0.149, -0.946, -0.116); work (0.016)
H13: at (0.209, 1.684, 1.706); moved by (0.021, 0.080, 0.102); force (-0.774, -1.067, -2.197); work (0.163)
H14: at (-2.484, 0.124, 0.395); moved by (-0.171, 0.093, 0.077); force (3.113, -1.852, 0.880); work (0.318)
H15: at (-1.373, -1.498, 0.081); moved by (0.022, -0.048, 0.052); force (-0.278, 2.030, 0.943); work (0.027)
H16: at (0.485, -1.106, 1.764); moved by (-0.056, 0.042, 0.037); force (6.901, -0.110, -10.063); work (0.382)
H17: at (1.470, 1.041, -2.143); moved by (0.046, -0.017, -0.009); force (-0.742, -0.418, 0.236); work (0.015)
H18: at (0.630, -0.095, -3.104); moved by (0.005, 0.114, -0.003); force (-0.515, -1.221, -2.205); work (0.068)
H19: at (1.143, -1.860, -1.366); moved by (0.119, 0.014, -0.001); force (-1.242, -0.812, -0.337); work (0.079)
H20: at (2.594, -0.988, -1.214); moved by (0.078, -0.081, -0.028); force (-2.887, 1.120, -0.230); work (0.155)

Sum of the work: 4.094 eV. Energy above the relaxed shape: 4.190 eV